Computed effects of one substituent (isolated molecules, 298.15 K, machine-learned potential, ±2 kJ/mol)

Bond dissociation enthalpy

substituent	molecule	product	bond dissociation enthalpy (kJ/mol)
tert-butyl	COC(=O)c1nccc(C(C)(C)C)n1	COC(=O)c1n[c]cc(C(C)(C)C)n1 + [H]	446
ethyl	CCc1ccnc(C(=O)OC)n1	CCc1c[c]nc(C(=O)OC)n1 + [H]	447
phenyl	COC(=O)c1nccc(-c2ccccc2)n1	COC(=O)c1n[c]cc(-c2ccccc2)n1 + [H]	448
ethynyl	C#Cc1ccnc(C(=O)OC)n1	C#Cc1c[c]nc(C(=O)OC)n1 + [H]	448
acetyl	COC(=O)c1nccc(C(C)=O)n1	COC(=O)c1n[c]cc(C(C)=O)n1 + [H]	449
methylthio	COC(=O)c1nccc(SC)n1	COC(=O)c1n[c]cc(SC)n1 + [H]	450
carbamoyl	COC(=O)c1nccc(C(N)=O)n1	COC(=O)c1n[c]cc(C(N)=O)n1 + [H]	451
acetoxy	COC(=O)c1nccc(OC(C)=O)n1	COC(=O)c1n[c]cc(OC(C)=O)n1 + [H]	452

substituent	molecule	product	bond dissociation enthalpy (kJ/mol)
fluoro	COC(=O)COCF	[CH2]C(=O)OC + [O]CF	325
tert-butyl	COC(=O)COCC(C)(C)C	[CH2]C(=O)OC + CC(C)(C)C[O]	331
amino	COC(=O)COCN	[CH2]C(=O)OC + NC[O]	331
vinyl	C=CCOCC(=O)OC	C=CC[O] + [CH2]C(=O)OC	334
4-cyanophenyl	COC(=O)COCc1ccc(C#N)cc1	[CH2]C(=O)OC + N#Cc1ccc(C[O])cc1	334
mercapto	COC(=O)COCS	[CH2]C(=O)OC + [O]CS	335
acetamido	COC(=O)COCNC(C)=O	[CH2]C(=O)OC + CC(=O)NC[O]	335
methylsulfonyl	COC(=O)COCS(C)(=O)=O	[CH2]C(=O)OC + CS(=O)(=O)C[O]	347

Proton affinity

substituent	molecule	product	proton affinity (kJ/mol)
fluoro	CN1CCOC(F)C1	C[NH+]1CCOC(F)C1	932
chloro	CN1CCOC(Cl)C1	C[NH+]1CCOC(Cl)C1	935
vinyl	C=CC1CN(C)CCO1	C=CC1C[NH+](C)CCO1	946
methoxycarbonyl	COC(=O)C1CN(C)CCO1	COC(=O)C1C[NH+](C)CCO1	946
ethyl	CCC1CN(C)CCO1	CCC1C[NH+](C)CCO1	952
cyclopropyl	CN1CCOC(C2CC2)C1	C[NH+]1CCOC(C2CC2)C1	954
hydroxy	CN1CCOC(O)C1	C[NH+]1CCOC(O)C1	954
hydroxymethyl	CN1CCOC(CO)C1	C[NH+]1CCOC(CO)C1	968